# Calculated vibrations (isolated molecules, harmonic)

## CNc1cccc2cccc(CC(=O)[C@@H]3CCCSCC3)c12, C19H23NOS

Frequencies (harmonic, cm-1): 24, 28, 38, 56, 80, 88, 128, 145, 161, 179, 201, 216, 249, 252, 268, 288, 302, 312, 327, 333, 391, 400, 443, 464, 478, 482, 487, 500, 532, 554, 571, 599, 622, 640, 656, 675, 708, 725, 763, 783, 796, 796, 824, 831, 840, 848, 865, 881, 908, 919, 946, 975, 978, 990, 1000, 1009, 1029, 1043, 1048, 1095, 1099, 1114, 1128, 1142, 1147, 1158, 1163, 1172, 1186, 1200, 1208, 1228, 1229, 1241, 1244, 1253, 1280, 1302, 1312, 1326, 1331, 1332, 1356, 1381, 1383, 1384, 1397, 1410, 1420, 1458, 1464, 1470, 1480, 1481, 1485, 1488, 1490, 1500, 1507, 1510, 1533, 1560, 1633, 1642, 1663, 1752, 2998, 3015, 3024, 3039, 3040, 3046, 3052, 3057, 3070, 3075, 3078, 3083, 3084, 3096, 3104, 3131, 3169, 3180, 3182, 3199, 3203, 3218, 3622
Zero-point energy: 240.4 kcal/mol
Entropy at 298.15 K (vibrations below 60 cm^-1 counted as 60): 602.6 J/(mol K)
Rotational constants (GHz): 0.328, 0.230, 0.225

## CSc1cccc(C#CC(N)=O)c1[C@@H](NO)OC1(F)COCOC1, C15H17FN2O5S

Frequencies (harmonic, cm-1): 13, 22, 27, 31, 40, 53, 80, 88, 96, 126, 131, 134, 144, 154, 165, 173, 204, 206, 229, 235, 262, 290, 310, 325, 364, 406, 417, 419, 433, 447, 468, 488, 515, 520, 546, 563, 565, 572, 597, 604, 619, 689, 719, 748, 755, 758, 778, 812, 816, 855, 888, 939, 945, 957, 964, 979, 988, 989, 1001, 1006, 1012, 1069, 1092, 1098, 1113, 1118, 1164, 1169, 1191, 1213, 1219, 1230, 1238, 1246, 1262, 1286, 1314, 1333, 1349, 1354, 1368, 1379, 1381, 1406, 1419, 1436, 1439, 1463, 1472, 1486, 1488, 1493, 1496, 1514, 1519, 1607, 1620, 1623, 1746, 2281, 2949, 3001, 3017, 3052, 3106, 3121, 3140, 3150, 3158, 3162, 3192, 3202, 3213, 3470, 3609, 3708, 3754
Zero-point energy: 197.8 kcal/mol
Entropy at 298.15 K (vibrations below 60 cm^-1 counted as 60): 691.2 J/(mol K)
Rotational constants (GHz): 0.231, 0.197, 0.150

## CSc1cc(C(N)=O)cc2cccnc12, C11H10N2OS

Frequencies (harmonic, cm-1): 49, 61, 90, 99, 144, 157, 186, 200, 236, 291, 327, 354, 358, 421, 434, 472, 524, 542, 575, 576, 598, 640, 656, 726, 746, 769, 804, 821, 868, 906, 919, 934, 973, 978, 994, 1002, 1019, 1053, 1099, 1123, 1154, 1216, 1240, 1267, 1326, 1343, 1384, 1394, 1404, 1426, 1467, 1495, 1500, 1521, 1602, 1627, 1641, 1658, 1757, 3054, 3144, 3163, 3171, 3185, 3189, 3196, 3212, 3602, 3735
Zero-point energy: 119.8 kcal/mol
Entropy at 298.15 K (vibrations below 60 cm^-1 counted as 60): 484.3 J/(mol K)
Rotational constants (GHz): 0.742, 0.436, 0.284

## CO[C@@H]1[C@@H](/C=C/c2cnco2)C[C@]1(OC(F)(F)F)/C(C)=N/O, C13H15F3N2O4

Frequencies (harmonic, cm-1): 24, 27, 32, 43, 56, 66, 92, 97, 108, 128, 139, 150, 178, 195, 215, 228, 241, 271, 297, 304, 331, 338, 348, 390, 416, 438, 455, 479, 525, 543, 550, 618, 623, 646, 651, 675, 683, 759, 766, 789, 829, 842, 855, 869, 880, 934, 953, 973, 974, 989, 1001, 1038, 1042, 1052, 1081, 1118, 1120, 1128, 1145, 1147, 1178, 1186, 1194, 1203, 1213, 1233, 1246, 1261, 1263, 1272, 1278, 1300, 1311, 1327, 1338, 1365, 1378, 1406, 1408, 1412, 1476, 1482, 1488, 1493, 1501, 1515, 1542, 1608, 1705, 1715, 3000, 3010, 3062, 3076, 3082, 3094, 3135, 3147, 3150, 3170, 3170, 3179, 3273, 3285, 3843
Zero-point energy: 175.6 kcal/mol
Entropy at 298.15 K (vibrations below 60 cm^-1 counted as 60): 642.8 J/(mol K)
Rotational constants (GHz): 0.495, 0.125, 0.115

## CO[C@@H]1[C@@H](/C=C/c2cnco2)C[C@]1(OC(F)(F)F)/C(C)=N\O, C13H15F3N2O4

Frequencies (harmonic, cm-1): 23, 31, 34, 48, 62, 64, 88, 103, 127, 138, 141, 147, 184, 196, 230, 246, 265, 273, 300, 318, 331, 350, 383, 408, 417, 421, 452, 475, 518, 542, 559, 593, 635, 644, 651, 676, 682, 709, 769, 802, 832, 837, 843, 861, 883, 934, 944, 969, 972, 989, 995, 1041, 1044, 1057, 1082, 1099, 1119, 1122, 1146, 1154, 1156, 1185, 1193, 1205, 1226, 1234, 1245, 1263, 1272, 1276, 1282, 1304, 1309, 1318, 1333, 1368, 1370, 1392, 1418, 1421, 1482, 1488, 1493, 1494, 1503, 1514, 1541, 1607, 1713, 1716, 3003, 3013, 3059, 3071, 3078, 3104, 3133, 3149, 3155, 3162, 3181, 3207, 3272, 3286, 3845
Zero-point energy: 175.8 kcal/mol
Entropy at 298.15 K (vibrations below 60 cm^-1 counted as 60): 637.3 J/(mol K)
Rotational constants (GHz): 0.469, 0.139, 0.127

## CO[C@@H]1[C@@H](/C=C\c2cnco2)C[C@@]1(OC(F)(F)F)/C(C)=N/O, C13H15F3N2O4

Frequencies (harmonic, cm-1): 16, 27, 42, 51, 56, 66, 70, 75, 97, 116, 120, 156, 165, 195, 225, 231, 248, 256, 279, 302, 340, 347, 366, 402, 428, 441, 465, 498, 526, 551, 586, 610, 624, 631, 653, 669, 706, 709, 750, 779, 805, 840, 847, 856, 868, 937, 945, 980, 983, 993, 1002, 1025, 1040, 1048, 1057, 1100, 1124, 1130, 1137, 1159, 1177, 1187, 1192, 1204, 1220, 1226, 1234, 1253, 1256, 1260, 1270, 1282, 1290, 1334, 1342, 1350, 1405, 1410, 1424, 1458, 1476, 1483, 1492, 1499, 1501, 1517, 1540, 1615, 1689, 1708, 3020, 3032, 3053, 3079, 3089, 3098, 3126, 3149, 3153, 3153, 3156, 3188, 3282, 3286, 3842
Zero-point energy: 175.5 kcal/mol
Entropy at 298.15 K (vibrations below 60 cm^-1 counted as 60): 647.7 J/(mol K)
Rotational constants (GHz): 0.459, 0.157, 0.146